Bond dissociation enthalpies (computed, gas phase, 298.15 K, some bonds left out, ±0.02 eV):

C=NC(=O)CB(O)O:

bond	radicals formed	bond dissociation enthalpy (eV)
C-N	C=[N] + O=[C]CB(O)O	3.260
C-C	C=N[C]=O + [CH2]B(O)O	3.073
C-B	[CH2]C(=O)N=C + O[B]O	4.480
B-O	C=NC(=O)C[B]O + hydroxyl radical ([OH])	6.514
C-H	[CH]=NC(=O)CB(O)O + hydrogen atom ([H])	4.257
C-H	C=NC(=O)[CH]B(O)O + hydrogen atom ([H])	4.018
O-H	C=NC(=O)CB([O])O + hydrogen atom ([H])	5.036

CC(=O)Oc1cc(S(C)(=O)=O)ccn1:

bond	radicals formed	bond dissociation enthalpy (eV)
C-C	methyl radical ([CH3]) + CS(=O)(=O)c1ccnc(O[C]=O)c1	4.068
C-O	acetyl radical (C[C]=O) + CS(=O)(=O)c1ccnc([O])c1	3.577
C-O	CC([O])=O + CS(=O)(=O)c1c[c]ncc1	4.294
C-S	CC(=O)Oc1c[c]ccn1 + C[S](=O)=O	3.505
C-S	CC(=O)Oc1cc([S](=O)=O)ccn1 + methyl radical ([CH3])	3.159
C-H	[CH2]C(=O)Oc1cc(S(C)(=O)=O)ccn1 + hydrogen atom ([H])	4.276
C-H	CC(=O)Oc1[c]c(S(C)(=O)=O)ccn1 + hydrogen atom ([H])	4.978
C-H	[CH2]S(=O)(=O)c1ccnc(OC(C)=O)c1 + hydrogen atom ([H])	4.537
C-H	CC(=O)Oc1cc(S(C)(=O)=O)[c]cn1 + hydrogen atom ([H])	5.040
C-H	CC(=O)Oc1cc(S(C)(=O)=O)c[c]n1 + hydrogen atom ([H])	4.721

COc1ccc(COC=CCO)cc1:

bond	radicals formed	bond dissociation enthalpy (eV)
C-O	methyl radical ([CH3]) + [O]c1ccc(COC=CCO)cc1	2.806
C-O	methoxy radical (C[O]) + OCC=COCc1cc[c]cc1	4.422
C-C	COc1cc[c]cc1 + [CH2]OC=CCO	4.418
C-O	[CH2]c1ccc(OC)cc1 + [O]C=CCO	2.231
C-O	COc1ccc(C[O])cc1 + [CH]=CCO	4.382
C-C	[CH]=COCc1ccc(OC)cc1 + [CH2]O	4.290
C-O	[CH2]C=COCc1ccc(OC)cc1 + hydroxyl radical ([OH])	3.426
C-H	[CH2]Oc1ccc(COC=CCO)cc1 + hydrogen atom ([H])	4.233
C-H	COc1[c]cc(COC=CCO)cc1 + hydrogen atom ([H])	4.879
C-H	COc1c[c]c(COC=CCO)cc1 + hydrogen atom ([H])	4.884
C-H	COc1ccc([CH]OC=CCO)cc1 + hydrogen atom ([H])	3.731
C-H	COc1ccc(CO[C]=CCO)cc1 + hydrogen atom ([H])	4.620
C-H	COc1ccc(COC=[C]CO)cc1 + hydrogen atom ([H])	4.789
C-H	COc1ccc(COC=C[CH]O)cc1 + hydrogen atom ([H])	3.589
O-H	COc1ccc(COC=CC[O])cc1 + hydrogen atom ([H])	4.594

CC(C)NC(=O)NC1CC1:

bond	radicals formed	bond dissociation enthalpy (eV)
C-C	methyl radical ([CH3]) + C[CH]NC(=O)NC1CC1	3.657
C-N	isopropyl radical (C[CH]C) + [NH]C(=O)NC1CC1	3.995
C-N	CC(C)[NH] + O=[C]NC1CC1	4.162
C-N	CC(C)N[C]=O + [NH]C1CC1	3.877
C-N	CC(C)NC([NH])=O + [CH]1CC1	4.341
C-H	[CH2]C(C)NC(=O)NC1CC1 + hydrogen atom ([H])	4.476
C-H	C[C](C)NC(=O)NC1CC1 + hydrogen atom ([H])	4.118
N-H	CC(C)[N]C(=O)NC1CC1 + hydrogen atom ([H])	4.490
N-H	CC(C)NC(=O)[N]C1CC1 + hydrogen atom ([H])	4.159
C-H	CC(C)NC(=O)N[C]1CC1 + hydrogen atom ([H])	4.347
C-H	CC(C)NC(=O)NC1[CH]C1 + hydrogen atom ([H])	4.749

CSC1=CCC1:

bond	radicals formed	bond dissociation enthalpy (eV)
C-S	methyl radical ([CH3]) + [S]C1=CCC1	2.893
C-S	C[S] + [C]1=CCC1	3.897
C-H	[CH2]SC1=CCC1 + hydrogen atom ([H])	4.117
C-H	CSC1=[C]CC1 + hydrogen atom ([H])	4.899
C-H	CSC1=C[CH]C1 + hydrogen atom ([H])	3.900
C-H	CSC1=CC[CH]1 + hydrogen atom ([H])	4.026

CC(=O)Oc1ccc(O)cc1[N+](=O)[O-]:

bond	radicals formed	bond dissociation enthalpy (eV)
C-C	methyl radical ([CH3]) + O=[C]Oc1ccc(O)cc1[N+](=O)[O-]	4.184
C-O	acetyl radical (C[C]=O) + [O]c1ccc(O)cc1[N+](=O)[O-]	3.300
C-O	CC([O])=O + O=[N+]([O-])c1[c]ccc(O)c1	4.291
C-O	CC(=O)Oc1cc[c]cc1[N+](=O)[O-] + hydroxyl radical ([OH])	4.851
C-H	[CH2]C(=O)Oc1ccc(O)cc1[N+](=O)[O-] + hydrogen atom ([H])	4.300
C-H	CC(=O)Oc1[c]cc(O)cc1[N+](=O)[O-] + hydrogen atom ([H])	5.001
C-H	CC(=O)Oc1c[c]c(O)cc1[N+](=O)[O-] + hydrogen atom ([H])	4.955
O-H	CC(=O)Oc1ccc([O])cc1[N+](=O)[O-] + hydrogen atom ([H])	3.836
C-H	CC(=O)Oc1ccc(O)[c]c1[N+](=O)[O-] + hydrogen atom ([H])	5.020
C-N	CC(=O)Oc1[c]cc(O)cc1 + O=[N+][O-]	3.060

COC(=O)C(O)N(C)C:

bond	radicals formed	bond dissociation enthalpy (eV)
C-O	methoxy radical (C[O]) + CN(C)C(O)[C]=O	4.386
C-C	CO[C]=O + CN(C)[CH]O	3.790
C-O	COC(=O)[CH]N(C)C + hydroxyl radical ([OH])	3.530
C-N	COC(=O)[CH]O + C[N]C	2.955
C-N	C[N]C(O)C(=O)OC + methyl radical ([CH3])	3.542
C-H	[CH2]OC(=O)C(O)N(C)C + hydrogen atom ([H])	4.329
C-H	COC(=O)[C](O)N(C)C + hydrogen atom ([H])	3.552
O-H	COC(=O)C([O])N(C)C + hydrogen atom ([H])	4.792
C-H	[CH2]N(C)C(O)C(=O)OC + hydrogen atom ([H])	4.068